**Calculated vibrations of C#C[C@@H]1CC[C@H]1C=O, C7H8O (gas phase, harmonic)**

Frequencies (harmonic, cm-1): 68, 93, 138, 206, 234, 319, 464, 502, 566, 648, 652, 673, 798, 804, 922, 940, 956, 990, 1039, 1087, 1115, 1146, 1214, 1226, 1249, 1266, 1270, 1352, 1384, 1414, 1493, 1512, 1772, 2171, 2926, 3061, 3075, 3080, 3086, 3139, 3152, 3463
Zero-point energy: 338.9 kJ/mol
Entropy at 298.15 K (vibrations below 60 cm^-1 counted as 60): 370.9 J/(mol K)
Rotational constants (GHz): 3.544, 1.450, 1.107